Calculated forces (±0.009 eV/Å), one bond to hydrogen stretched or pressed. Atoms in the order of the SMILES, hydrogens last

| molecule | bond | relaxed length (Å) | length (Å) | force on H, away from its neighbour (eV/Å) | energy above the relaxed shape (eV) |
| --- | --- | --- | --- | --- | --- |
| C=C(/C=C\C(F)(F)F)c1ccc(C)cc1 | C1–H17 | 1.079 | 1.188 | -2.799 | 0.167 |